**Enthalpies of isomers, calculated (isolated molecules, 298.15 K, machine-learned potential, ±0.018 eV)**

C8H9N3

isomer,enthalpy above the lowest of these (eV)
C#CCc1ccnc(CN)n1,1.661
CC(C)c1nccc(C#N)n1,0.155
CCc1ccnc(CC#N)n1,0.000

C9H13FN4O2S

isomer,enthalpy above the lowest of these (eV)
CS(=O)(=O)[C@H]1CCc2cnnnc2[C@@H](F)CN1,0.066
CS(=O)(=O)[C@H]1CCc2cnnnc2[C@H](F)CN1,0.000

C7H5NO

isomer,enthalpy above the lowest of these (eV)
C#C/C=N/C(=O)CC#C,4.051
CC#CCC(=C=O)C#N,2.781
C#Cc1coc(C=C)n1,2.538
C#Cn1ccc(=O)cc1,2.425
C#Cc1ccc(O)cn1,1.823
C#Cc1ccc(C=O)[nH]1,1.776
C#Cc1cccc(O)n1,1.408
C#Cc1ccc(O)nc1,1.367
C=Cc1cocc1C#N,1.363
N#C[C@H]1C=CC=CC1=O,1.179
N#Cc1ccccc1O,0.011
c1ccc2ocnc2c1,0.000